**Calculated conformers (gas phase, atoms numbered as in the SMILES, hydrogens last, ±0.1 kcal/mol)**

O=[N+]([O-])c1nccc(O)n1

| conformer | shape | energy above the lowest (kcal/mol) |
| --- | --- | --- |
| 1 | O1-N2-C4-N5 2°; C7-C8-O9-H13 -180° | 0.00 |
| 2 | O1-N2-C4-N5 -178°; C7-C8-O9-H13 0° | 5.23 |

O=[N+]([O-])c1nccc(S)n1

| conformer | shape | energy above the lowest (kcal/mol) |
| --- | --- | --- |
| 1 | O1-N2-C4-N5 180°; C7-C8-S9-H13 -179° | 0.00 |
| 2 | O1-N2-C4-N5 127°; C7-C8-S9-H13 1° | 0.65 |

OCc1ccnc(Br)n1

| conformer | shape | energy above the lowest (kcal/mol) |
| --- | --- | --- |
| 1 | H10-O1-C2-C3 -1°; O1-C2-C3-C4 -179°; hydrogen bond O1-H···N9 2.01 Å | 0.00 |
| 2 | H10-O1-C2-C3 180°; O1-C2-C3-C4 -1° | 0.89 |

OCc1ccnc(C(F)(F)F)n1

| conformer | shape | energy above the lowest (kcal/mol) |
| --- | --- | --- |
| 1 | H13-O1-C2-C3 -1°; O1-C2-C3-C4 -179°; N6-C7-C8-F9 143°; hydrogen bond O1-H···N12 2.02 Å | 0.00 |
| 2 | H13-O1-C2-C3 180°; O1-C2-C3-C4 0°; N6-C7-C8-F9 19° | 0.52 |
| 3 | H13-O1-C2-C3 -179°; O1-C2-C3-C4 0°; N6-C7-C8-F9 91° | 0.55 |

OCc1ccnc(C2CC2)n1

| conformer | shape | energy above the lowest (kcal/mol) |
| --- | --- | --- |
| 1 | H12-O1-C2-C3 3°; O1-C2-C3-C4 177°; N6-C7-C8-C9 35°; hydrogen bond O1-H···N11 1.99 Å | 0.00 |
| 2 | H12-O1-C2-C3 -2°; O1-C2-C3-C4 -179°; N6-C7-C8-C9 -146°; hydrogen bond O1-H···N11 1.99 Å | 0.17 |

OCc1ccnc(CO)n1

| conformer | shape | energy above the lowest (kcal/mol) |
| --- | --- | --- |
| 1 | H11-O1-C2-C3 1°; O1-C2-C3-C4 179°; N6-C7-C8-O9 0°; C7-C8-O9-H18 0°; hydrogen bond O1-H···N10 2.01 Å; hydrogen bond O9-H···N6 2.02 Å | 0.00 |
| 2 | H11-O1-C2-C3 180°; O1-C2-C3-C4 0°; N6-C7-C8-O9 -2°; C7-C8-O9-H18 2°; hydrogen bond O9-H···N6 2.01 Å | 1.21 |
| 3 | H11-O1-C2-C3 -180°; O1-C2-C3-C4 0°; N6-C7-C8-O9 -179°; C7-C8-O9-H18 -1°; hydrogen bond O9-H···N10 2.02 Å | 1.34 |
| 4 | H11-O1-C2-C3 -12°; O1-C2-C3-C4 -170°; N6-C7-C8-O9 178°; C7-C8-O9-H18 4°; hydrogen bond O1-H···N10 2.06 Å; hydrogen bond O9-H···N10 2.07 Å | 1.57 |